Calculated geometry (gas phase, Å, at the energy minimum):

21
C7H8O6
H 1.3651 1.7032 -1.1158
O -2.5449 1.1540 -1.2454
H 0.0458 -3.4158 -0.5012
C 1.5786 0.6678 1.3077
O -1.2223 -1.7896 -0.2584
O -0.6182 2.2903 -1.1527
C -0.3118 -0.8262 -0.3389
C 0.3499 1.3473 0.7689
O 2.7038 1.0289 1.1007
C 0.6424 2.1926 -0.4684
H -0.0249 1.9897 1.5687
O 0.7587 -0.9299 -0.8845
H -0.7052 -2.8103 -1.9898
C -0.8626 -3.0054 -0.9328
H -1.7002 -3.6754 -0.7838
H 0.9706 3.1994 -0.2354
H -1.5294 0.2177 1.0772
H 2.0973 -0.7320 2.4309
O 1.2623 -0.3622 2.1163
C -0.7959 0.4505 0.3129
C -1.4592 1.3054 -0.7762
SMILES: COC(=O)[C@@H]1C(=O)OC[C@@H]1C(=O)O

24
C6H12N2O4
C 0.0462 -0.6146 -0.8467
C 0.5031 1.5042 -3.2905
H -0.4164 -0.3552 -3.9253
H -0.4327 2.0509 -3.4331
H 0.6537 1.9873 -1.4101
H 0.4569 -1.6668 1.3384
H -1.6046 0.0730 0.3406
O -1.5046 0.1993 2.9620
C -0.7459 -0.7329 2.7479
O 0.9633 -1.3945 -0.8780
H 0.5706 -1.2663 4.3251
C -0.3003 -1.6874 3.8240
N -0.2274 -0.9493 1.5108
H 1.1198 1.6449 -4.1774
O -0.5605 -0.0712 -1.9005
H -0.4490 1.7698 1.3191
H -1.0974 -1.7876 4.5536
H -0.0334 -2.6644 3.4271
C -0.5270 -0.0398 0.4352
C 0.2023 0.0310 -3.1184
N 0.0377 1.2988 0.5660
H 1.1093 -0.5596 -3.0219
H 1.0104 1.2215 0.8429
O 1.2258 2.0087 -2.1911
SMILES: CC(=O)N[C@@H](N)C(=O)OCCO

31
C10H17F2NO
H 1.2168 2.8645 1.3140
H 0.2868 -0.2219 3.2463
C -0.1419 -0.8245 -2.0570
H 0.0214 2.1936 2.4370
C -1.1878 0.1982 -1.6463
H 0.0701 -0.6618 -3.1141
H 2.4605 0.7383 1.3263
H -0.5670 -1.8285 -1.9595
H 2.2343 1.2705 2.9897
F -2.0756 0.3037 -3.8272
H -0.5079 -1.6487 1.5016
F -3.3587 0.9554 -2.1865
C -2.4018 0.0468 -2.5351
H 0.8330 -2.4697 -0.0756
C 0.1696 -0.8539 1.1843
H -0.7911 1.2060 -1.8134
H -1.3720 0.5062 1.6715
C 0.7217 1.9479 1.6272
N -1.6681 0.0193 -0.2789
H -2.4643 0.6321 -0.1598
H -2.8501 -0.9446 -2.4798
H 1.4574 0.3028 -1.1648
H 2.1212 -1.4492 0.4968
H 1.9396 -1.2394 -1.8468
C -0.7464 0.3040 0.7908
C 1.1057 -1.4258 0.0941
O -0.0096 1.4902 0.5006
C 1.1597 -0.7414 -1.2676
C 1.7122 0.9025 2.1051
C 0.9709 -0.3934 2.4095
H 1.6616 -1.1791 2.7175
SMILES: FC(F)[C@@H]1CCC[C@H]2CCCO[C@H]2N1

22
C9H11NO
C 0.6082 0.6639 -1.8056
N 1.3475 1.1159 0.8184
H 2.9678 2.1455 0.0932
H -0.3135 -2.3571 -1.9349
H -1.7396 -0.3047 -2.1312
H 2.3779 1.7852 -2.3024
C -1.1133 -2.1517 -1.2231
H -0.1586 1.5962 3.0283
H 0.9321 0.2643 3.3024
H -2.0006 -2.6969 -1.5418
C 1.7562 1.3810 -1.5170
H -0.8161 -2.5247 -0.2461
C -0.1833 0.1425 -0.7811
C -0.1022 0.5105 3.0714
C -0.4863 -0.0926 1.7481
H -2.2063 -0.4762 -0.4414
C 0.2484 0.4008 0.5314
C 2.0854 1.5830 -0.1823
O -1.3432 -0.9498 1.6656
C -1.4048 -0.6538 -1.1526
H 0.3108 0.5007 -2.8336
H -0.7666 0.1179 3.8343
SMILES: CCc1cccnc1C(C)=O

17
C7H6ClN3
H 1.7455 -3.2616 -1.3011
C -0.8184 1.5755 -0.3742
C 0.2180 -0.3827 0.6811
H -1.1127 2.1454 -1.2425
H 0.3107 -0.1118 -2.4844
C -0.7254 1.3247 2.0553
N 0.8488 -1.5628 0.3023
H -0.9646 1.7384 3.0232
H 0.9298 -2.6916 -2.6399
N 1.4632 -2.4464 -1.8216
Cl -1.9043 3.5548 1.0896
C -1.0860 2.0360 0.9080
C 0.8592 -1.5204 -0.9993
C -0.0696 0.1047 1.9507
N 0.2529 -0.4081 -1.5280
H 0.2129 -0.4527 2.8314
C -0.1600 0.3585 -0.4508
SMILES: Nc1nc2ccc(Cl)cc2[nH]1

29
C11H13N3O2
C -0.6376 1.5887 1.3876
H -0.3205 -2.8843 -3.7651
H 2.5787 0.6223 0.8814
H -2.5530 2.0687 2.2315
H 1.7189 1.9481 0.0886
H -1.3055 0.3954 -3.6562
H 1.0032 -3.6742 -2.8713
N 1.2857 0.0797 -0.6397
H 1.7103 -0.3478 2.8788
C -0.2011 0.1224 3.7177
H -0.0401 -0.4420 4.6243
O 0.1828 1.6813 -1.8135
C 0.2770 -0.4984 -2.7858
H 0.8925 -0.2173 -3.6489
O 0.6507 -1.7657 -2.3151
H -0.7976 2.1500 0.4770
H 1.3710 -2.4674 -4.1242
N -3.2337 0.7063 5.3644
C 0.7762 0.1786 2.7331
C 0.5717 0.5296 -1.6886
N -1.1008 -0.4920 -3.2156
C 0.5687 0.9069 1.5645
C -1.6203 1.5402 2.3636
H -1.7074 -0.5640 -2.4073
C 0.6699 -2.7518 -3.3355
C -2.4166 0.7530 4.5449
C -1.4025 0.8051 3.5318
H 1.4625 -0.9100 -0.6041
C 1.6168 0.9384 0.4814
SMILES: CO[C@@H](N)C(=O)NCc1ccc(C#N)cc1